Distorted molecules: calculated positions (Å) and forces (meV/Å, ±9); atoms in the order of the SMILES, hydrogens last

## CC[C@@H](C)OC(=O)C[C@H]1CO1

Energy above the relaxed shape: 3434 meV

25
positions, forces
C -2.782 -1.154 1.318 -1987 -6561 -2389
C -2.171 0.037 1.888 2966 -2404 -428
C -1.365 0.756 0.865 2464 1058 -3533
C -0.687 2.004 1.400 243 293 -2344
O -0.118 -0.091 0.447 -3049 -1105 3403
C 0.327 -0.028 -0.761 2981 -262 2857
O 0.024 0.848 -1.476 -691 1434 -3514
C 1.519 -1.021 -0.836 -2298 -1807 -2543
C 2.148 -0.884 -2.156 5823 2559 -1966
C 3.473 0.003 -2.184 -908 -2039 2787
O 3.608 -1.481 -2.276 -2473 2307 274
H -1.992 -1.980 0.821 -1750 2083 1787
H -3.420 -1.000 0.383 573 386 1305
H -3.565 -1.836 2.073 2491 2115 -1905
H -2.996 0.596 2.089 -1712 2305 1691
H -1.502 -0.369 2.703 -883 1362 -306
H -1.875 0.974 -0.176 590 -544 2283
H -1.447 2.684 1.644 -969 1180 651
H 0.040 2.541 0.716 -1071 -983 365
H -0.146 1.722 2.236 973 -376 1879
H 1.002 -1.989 -0.914 -196 -99 258
H 2.237 -1.253 -0.071 114 1120 712
H 1.668 -0.781 -3.152 -111 -746 1177
H 3.862 0.580 -3.005 -336 -186 -522
H 3.824 0.452 -1.152 -784 -1090 -1982

## C/C=C/CO[N+](=O)[O-]

Energy above the relaxed shape: 6448 meV

15
positions, forces
C -0.367 0.314 2.452 6680 -23199 -4564
C -0.686 -0.214 0.960 4994 1139 -511
C 0.327 -0.657 -0.014 547 1845 13709
C 0.008 -0.988 -1.231 1820 -78 -6234
O 0.940 0.096 -2.158 1689 -12927 1309
N 0.461 1.152 -2.261 623 9207 950
O 1.362 1.886 -2.665 -866 3079 -1597
O -0.571 1.463 -1.723 -2052 601 -506
H -0.693 1.056 2.643 -6212 17235 4065
H 0.702 -0.165 2.757 -2361 2217 -528
H -1.096 -0.472 3.059 1612 1802 -1078
H -1.632 0.124 0.673 -1470 -56 -964
H 1.363 -0.909 0.643 -2585 595 -2616
H -0.931 -0.723 -1.529 -2483 30 -867
H 0.504 -1.796 -1.673 64 -1491 -568